Enthalpies of isomers (calculated, gas phase, 298.15 K):

**C14H26N2O4SSi (±0.3 kcal/mol)**

{"isomer": "CSC[C@H](C)C[Si](C)(C)[C@H](O)[C@@H](N)c1onc(C(=O)O)c1C", "enthalpy_above_the_lowest_of_these_kcal_per_mol": 0.0}
{"isomer": "CSC[C@H](C)C[Si](C)(C)[C@H](O)[C@H](N)c1onc(C(=O)O)c1C", "enthalpy_above_the_lowest_of_these_kcal_per_mol": 1.6}
{"isomer": "CSC[C@H](C)C[Si](C)(C)[C@@H](O)[C@H](N)c1onc(C(=O)O)c1C", "enthalpy_above_the_lowest_of_these_kcal_per_mol": 2.1}
{"isomer": "CSC[C@H](C)C[Si](C)(C)[C@@H](O)[C@@H](N)c1onc(C(=O)O)c1C", "enthalpy_above_the_lowest_of_these_kcal_per_mol": 3.7}

**C12H14N4O5S2 (±1 kcal/mol)**

{"isomer": "NS(=O)(=O)c1cc([C@H](O)CCO)ncc1C(=O)Nc1ccsn1", "enthalpy_above_the_lowest_of_these_kcal_per_mol": 0.0}
{"isomer": "C[C@H](NS(=O)(=O)c1ccncc1)[C@@H](C(=O)CO)c1nnsc1O", "enthalpy_above_the_lowest_of_these_kcal_per_mol": 31.8}
{"isomer": "O=S(=O)(Nc1cc[nH]n1)c1ccccc1S(=O)(=O)N[C@H]1CCO1", "enthalpy_above_the_lowest_of_these_kcal_per_mol": 42.1}
{"isomer": "C#Cn1ccc([N+](=O)[O-])c1/C(=N/O)NS(=O)(=O)[C@H]1CCCSC1", "enthalpy_above_the_lowest_of_these_kcal_per_mol": 148.7}
{"isomer": "C#C[C@H](SC1(N)CC1)S(=O)(=O)c1nnc(OCC)cc1[N+](=O)[O-]", "enthalpy_above_the_lowest_of_these_kcal_per_mol": 174.5}

**C10H19NS (±0.2 kcal/mol)**

{"isomer": "CN(C)[C@H]1CSC[C@H]2CCC[C@@H]21", "enthalpy_above_the_lowest_of_these_kcal_per_mol": 0.0}
{"isomer": "CN(C)[C@H]1CSC[C@H]2CCC[C@H]21", "enthalpy_above_the_lowest_of_these_kcal_per_mol": 2.4}
{"isomer": "CN(C)[C@H]1CSC[C@@H]2CCC[C@@H]21", "enthalpy_above_the_lowest_of_these_kcal_per_mol": 3.3}
{"isomer": "CN(C)[C@H]1CSC[C@@H]2CCC[C@H]21", "enthalpy_above_the_lowest_of_these_kcal_per_mol": 4.7}

**C8H10O2S (±0.2 kcal/mol)**

{"isomer": "CO/C=C(\\O)Cc1cccs1", "enthalpy_above_the_lowest_of_these_kcal_per_mol": 0.0}
{"isomer": "CO/C=C(/O)Cc1cccs1", "enthalpy_above_the_lowest_of_these_kcal_per_mol": 3.3}

**C8H19N3O2S (±0.6 kcal/mol)**

{"isomer": "C[C@H]1CCNC[C@@](CN)(S(N)(=O)=O)C1", "enthalpy_above_the_lowest_of_these_kcal_per_mol": 0.0}
{"isomer": "N[C@H]([C@@H]1CCCCCCN1)S(N)(=O)=O", "enthalpy_above_the_lowest_of_these_kcal_per_mol": 3.2}
{"isomer": "C[C@H]1CC[C@](N(C)C)(S(N)(=O)=O)NC1", "enthalpy_above_the_lowest_of_these_kcal_per_mol": 3.5}

**C11H17N3O2S (±0.3 kcal/mol)**

{"isomer": "C#CN1CS[C@H]2NC[C@@]2(OCC)C[C@H]1/C=N/O", "enthalpy_above_the_lowest_of_these_kcal_per_mol": 0.0}
{"isomer": "C#CN1CS[C@H]2NC[C@]2(OCC)C[C@@H]1/C=N\\O", "enthalpy_above_the_lowest_of_these_kcal_per_mol": 2.8}
{"isomer": "C#CN1CS[C@H]2NC[C@]2(OCC)C[C@@H]1/C=N/O", "enthalpy_above_the_lowest_of_these_kcal_per_mol": 3.7}
{"isomer": "C#CN1CS[C@H]2NC[C@]2(OCC)C[C@H]1/C=N\\O", "enthalpy_above_the_lowest_of_these_kcal_per_mol": 5.8}

**C7H8S (±0.18 kcal/mol)**

{"isomer": "C#C/C=C/C(=C)SC", "enthalpy_above_the_lowest_of_these_kcal_per_mol": 0.0}
{"isomer": "C#C/C=C\\C(=C)SC", "enthalpy_above_the_lowest_of_these_kcal_per_mol": 2.2}

**C16H22ClN3O3S (±0.3 kcal/mol)**

{"isomer": "C[C@H](N)c1[nH]cc(O[C@@H](c2ccsn2)[C@@H](O)OC2CCCC2)c1Cl", "enthalpy_above_the_lowest_of_these_kcal_per_mol": 0.0}
{"isomer": "C[C@H](N)c1[nH]cc(O[C@H](c2ccsn2)[C@H](O)OC2CCCC2)c1Cl", "enthalpy_above_the_lowest_of_these_kcal_per_mol": 0.8}
{"isomer": "C[C@H](N)c1[nH]cc(O[C@H](c2ccsn2)[C@@H](O)OC2CCCC2)c1Cl", "enthalpy_above_the_lowest_of_these_kcal_per_mol": 2.2}
{"isomer": "C[C@H](N)c1[nH]cc(O[C@@H](c2ccsn2)[C@H](O)OC2CCCC2)c1Cl", "enthalpy_above_the_lowest_of_these_kcal_per_mol": 2.3}